A distorted molecule: computed positions (Å) and forces (kcal/mol/Å, ±0.2); atoms in the order of the SMILES, hydrogens last

**C#CCCC(=O)C[C@H](O)C#N**

Energy above the relaxed shape: 12.8 kcal/mol

20
positions, forces
C 4.323 -1.313 -0.660 -0.8 0.6 0.3
C 3.392 -0.648 -0.281 -0.4 -1.5 -1.0
C 2.239 0.134 0.155 -3.7 4.4 2.3
C 0.939 -0.445 -0.389 14.0 -24.6 -16.8
C -0.279 0.258 -0.060 9.0 148.5 120.0
O -0.197 1.295 0.780 -8.3 -95.9 -78.0
C -1.592 -0.066 -0.595 -15.2 -20.6 -18.1
C -2.800 0.488 0.159 5.5 5.5 4.1
O -2.831 1.890 0.177 -3.4 -2.1 -1.2
C -2.838 -0.084 1.526 0.7 -1.3 2.5
N -2.850 -0.564 2.578 -0.3 0.8 -2.2
H 5.153 -1.889 -0.984 0.3 -0.1 0.0
H 2.347 1.168 -0.174 -0.5 -0.4 0.4
H 2.199 0.162 1.244 -0.4 0.3 -0.4
H 0.962 -0.509 -1.479 4.9 -4.4 -2.5
H 0.796 -1.470 -0.035 3.6 -3.5 -2.2
H -1.620 0.318 -1.617 -2.5 -1.2 -2.4
H -1.642 -1.154 -0.655 -6.7 -2.7 -4.1
H -3.709 0.165 -0.344 0.9 -0.5 -1.3
H -1.999 2.169 0.580 3.4 -1.2 0.6

Bond to hydrogen, length, relaxed length, force on H away from its neighbour:
C1–H12 1.061 1.061 0.3
C3–H13 1.090 1.090 -0.5
C3–H14 1.090 1.090 -0.4
C4–H15 1.092 1.092 2.9
C4–H16 1.094 1.094 2.1
C7–H17 1.092 1.092 1.9
C7–H18 1.091 1.091 3.2
C8–H19 1.088 1.088 0.0
O9–H20 0.966 0.966 2.8